Computed effects of one substituent (isolated molecules, 298.15 K, machine-learned potential, ±0.03 eV):

**Deprotonation enthalpy**

substituent: molecule | product | deprotonation enthalpy (eV)
carbamoyl: NC(=O)C1CCCCN1 | NC(=O)C1CCCC[N-]1 | 16.272
formyl: O=CC1CCCCN1 | O=CC1CCCC[N-]1 | 16.393
trifluoromethyl: FC(F)(F)C1CCCCN1 | FC(F)(F)C1CCCC[N-]1 | 16.426
hydroxymethyl: OCC1CCCCN1 | OCC1CCCC[N-]1 | 16.555
methoxy: COC1CCCCN1 | COC1CCCC[N-]1 | 16.603
aminomethyl: NCC1CCCCN1 | NCC1CCCC[N-]1 | 16.606
ethynyl: C#CC1CCCCN1 | C#CC1CCCC[N-]1 | 16.704
H: C1CCNCC1 (piperidine) | C1CC[N-]CC1 | 16.979

**Loss of hydrogen from the alcohol**

substituent: molecule | product | reaction enthalpy (eV)
dihydroxyboryl: OB(O)CC(O)Oc1ccccc1 | O=C(CB(O)O)Oc1ccccc1 + [H][H] | 0.153
H: CC(O)Oc1ccccc1 | CC(=O)Oc1ccccc1 + [H][H] | 0.252
propargyl: C#CCCC(O)Oc1ccccc1 | C#CCCC(=O)Oc1ccccc1 + [H][H] | 0.287
fluoromethyl: OC(CCF)Oc1ccccc1 | O=C(CCF)Oc1ccccc1 + [H][H] | 0.317
methoxymethyl: COCCC(O)Oc1ccccc1 | COCCC(=O)Oc1ccccc1 + [H][H] | 0.370
acetyl: CC(=O)CC(O)Oc1ccccc1 | CC(=O)CC(=O)Oc1ccccc1 + [H][H] | 0.401

**Oxime formation with NO**

bromo: O=C(CBr)c1cccc(Cl)c1 | ON=C(CBr)c1cccc(Cl)c1 + O | -0.501
benzyl: O=C(CCc1ccccc1)c1cccc(Cl)c1 | ON=C(CCc1ccccc1)c1cccc(Cl)c1 + O | -0.493
mercapto: O=C(CS)c1cccc(Cl)c1 | ON=C(CS)c1cccc(Cl)c1 + O | -0.492
carboxy: O=C(O)CC(=O)c1cccc(Cl)c1 | O=C(O)CC(=NO)c1cccc(Cl)c1 + O | -0.489
cyano: N#CCC(=O)c1cccc(Cl)c1 | N#CCC(=NO)c1cccc(Cl)c1 + O | -0.481
methylthio: CSCC(=O)c1cccc(Cl)c1 | CSCC(=NO)c1cccc(Cl)c1 + O | -0.449
methyl: CCC(=O)c1cccc(Cl)c1 | CCC(=NO)c1cccc(Cl)c1 + O | -0.420
H: CC(=O)c1cccc(Cl)c1 | CC(=NO)c1cccc(Cl)c1 + O | -0.342